## Calculated interaction energies (isolated molecules, molecules kept rigid in the shapes that they have in contact, zero with the same shapes far apart, ±0.1 kcal/mol)

### CC(=C=O)C=O and hydrogen fluoride, F, O···H

distance (Å): interaction energy (kcal/mol)
1.29: -1.9
1.49: -9.1
1.69: -10.6
1.89: -9.9
2.09: -8.5
2.39: -6.3
2.69: -4.6
3.19: -2.7
3.69: -1.6
4.69: -0.7
5.69: -0.3
7.69: -0.1

### ammonia, N and hydrogen peroxide, OO, N···H

1.45: -2.6
1.65: -7.8
1.85: -8.9
2.05: -8.3
2.25: -7.2
2.55: -5.3
2.85: -3.9
3.35: -2.3
3.85: -1.4
4.85: -0.6
5.85: -0.3
7.85: -0.1

### C=C(C)C(C)=S and hydrogen fluoride, F, S···H

1.78: -3.0
1.98: -7.1
2.18: -8.0
2.38: -7.5
2.58: -6.5
2.88: -4.9
3.18: -3.6
3.68: -2.1
4.18: -1.2
5.18: -0.5
6.18: -0.2
8.18: -0.1

### methane, C and hydrogen peroxide, OO, C···H

2.04: -0.2
2.24: -1.3
2.44: -1.6
2.64: -1.4
2.84: -1.2
3.14: -0.8
3.44: -0.6
3.94: -0.3
4.44: -0.2
5.44: 0.0
6.44: 0.0
8.44: 0.0

### pyridinium, c1cc[nH+]cc1 and methylphosphine, CP, H···P

1.89: -10.2
2.09: -14.6
2.29: -15.6
2.49: -15.0
2.69: -13.7
2.99: -11.4
3.29: -9.3
3.79: -6.6
4.29: -4.8
5.29: -2.8
6.29: -1.7
8.29: -1.0

### C#CCCN=C and acetylene, C#C, N···H

1.82: -1.4
2.02: -3.6
2.22: -4.0
2.42: -3.8
2.62: -3.3
2.92: -2.5
3.22: -1.9
3.72: -1.1
4.22: -0.7
5.22: -0.3
6.22: -0.2
8.22: -0.1